# Reaction thermochemistry, calculated (isolated molecules, 298.15 K, ±0.7 kcal/mol)

reaction                                                 type                                reaction enthalpy (kcal/mol)
COC1CCCC(C(C)C)N1 + C = CC + CCC1CCCC(OC)N1              exchange of groups with methane     3.2
COC1CCCC(C(C)C)N1 + ClCl = COC1(Cl)CCCC(C(C)C)N1 + Cl    chlorination of a saturated carbon  -36.9
COC1CCCC(C(C)C)N1 + ClCl = CC(C)C1CCCC(OCCl)N1 + Cl      chlorination of a saturated carbon  -31.8
COC1CCCC(C(N)=O)N1 + O = COC1CCCC(C(=O)O)N1 + N          hydrolysis of the C(=O)-N bond      2.2
COC1CCCC(C(N)=O)N1 + ClCl = NC(=O)C1CCCC(OCCl)N1 + Cl    chlorination of a saturated carbon  -31.7
COC1CCCC(C(N)=O)N1 + ClCl = COC1CCC(Cl)C(C(N)=O)N1 + Cl  chlorination of a saturated carbon  -29.8
COC1CCCC(C(N)=O)N1 + C = COC1CCCC(C)N1 + NC=O            exchange of groups with methane     8.5